Distorted molecules: computed positions (pm) and forces (nN, ±0.014); atoms in the order of the SMILES, hydrogens last

## C=C/C=C\[C@H](Cl)C=O

Energy above the relaxed shape: 161 zJ

C1: at (118.8, 175.9, -190.8); force (2.875, -2.810, -2.742)
C2: at (53.2, 110.8, -97.6); force (3.876, -4.821, 1.082)
C3: at (100.1, -21.4, -49.8); force (-5.943, -0.689, 6.967)
C4: at (49.1, -96.7, 64.2); force (0.145, 7.002, -6.821)
C5: at (-68.6, -45.9, 143.8); force (1.307, 1.387, -0.367)
Cl6: at (-37.3, -101.9, 313.8); force (-0.893, 0.628, -0.702)
C7: at (-200.2, -101.2, 90.5); force (4.496, -3.868, 3.295)
O8: at (-281.4, -35.6, 39.2); force (-3.687, 2.783, -2.386)
H9: at (201.2, 124.4, -246.8); force (-1.209, 0.746, 1.196)
H10: at (91.0, 265.6, -233.5); force (-1.016, 3.032, -0.571)
H11: at (-19.0, 148.4, -38.7); force (-4.369, 2.781, 2.143)
H12: at (180.3, -61.2, -96.4); force (3.828, -2.150, -2.512)
H13: at (86.7, -192.4, 78.8); force (0.942, -2.343, 0.854)
H14: at (-77.1, 66.1, 135.8); force (0.384, -1.811, 0.948)
H15: at (-204.2, -211.2, 106.5); force (-0.738, 0.131, -0.387)

## CCOC(=O)OC[Si](C)(C)C

Energy above the relaxed shape: 81 zJ

C1: at (-35.3, -448.3, 198.6); force (2.975, 0.208, -3.033)
C2: at (-89.7, -374.1, 76.9); force (-2.480, 3.105, 3.943)
O3: at (-32.7, -237.6, 84.1); force (0.119, -1.319, -0.183)
C4: at (-72.7, -155.1, -12.9); force (-2.325, -3.319, -1.466)
O5: at (-152.6, -188.8, -100.4); force (1.895, 1.521, 1.691)
O6: at (-13.4, -39.5, 2.6); force (-0.274, 1.311, -0.722)
C7: at (-51.7, 57.9, -100.4); force (1.816, -0.124, 0.586)
Si8: at (42.8, 217.2, -59.4); force (0.259, -1.073, 1.068)
C9: at (-4.3, 341.5, -185.0); force (1.851, -0.050, -2.386)
C10: at (225.8, 178.5, -60.8); force (0.222, 2.603, -2.904)
C11: at (-5.4, 269.3, 112.9); force (-1.887, 5.516, -2.901)
H12: at (-58.7, -398.6, 289.3); force (-0.434, 0.648, 1.203)
H13: at (77.4, -454.7, 187.3); force (-2.032, 0.120, 0.498)
H14: at (-72.7, -548.9, 197.8); force (-0.446, -0.762, 0.226)
H15: at (-70.2, -418.9, -14.9); force (1.105, -1.014, -2.437)
H16: at (-200.7, -359.6, 83.4); force (1.468, -0.457, -0.059)
H17: at (-25.4, 15.0, -196.8); force (0.014, 0.084, -0.231)
H18: at (-157.7, 70.8, -98.7); force (-1.269, 0.090, 0.088)
H19: at (26.7, 306.6, -288.1); force (-0.506, 0.634, 1.652)
H20: at (46.3, 435.8, -166.2); force (0.307, 0.175, -0.049)
H21: at (-108.0, 364.4, -188.5); force (-1.653, 0.026, 0.031)
H22: at (256.3, 141.5, -160.9); force (-0.226, 0.152, 0.826)
H23: at (287.5, 269.3, -42.4); force (-0.727, -0.700, -0.113)
H24: at (252.8, 107.6, 10.9); force (0.510, -1.960, 1.831)
H25: at (45.0, 366.3, 140.2); force (-0.394, -1.429, -0.457)
H26: at (-114.4, 295.2, 117.6); force (1.244, -0.762, 0.068)
H27: at (19.3, 200.0, 183.1); force (0.866, -3.226, 3.228)